Enthalpies of homolysis (computed, gas phase, 298.15 K, ±0.4 kcal/mol):

CCOCC#N:

bond: radicals formed | enthalpy of homolysis (kcal/mol)
- C-O: CC[O] + [CH2]C#N | 75.6
- C-H: CCO[CH]C#N + hydrogen atom, [H] | 86.9
- C-O: ethyl radical, [CH2]C + N#CC[O] | 88.7
- C-C: methyl radical, [CH3] + [CH2]OCC#N | 89.3
- C-H: C[CH]OCC#N + hydrogen atom, [H] | 96.4
- C-H: [CH2]COCC#N + hydrogen atom, [H] | 102.9
- C-C: [CH2]OCC + [C]#N | 113.9

CS(=O)c1ccc[nH]1:

- C-S: methyl radical, [CH3] + O=[S]c1ccc[nH]1 | 49.9
- C-S: C[S]=O + [c]1ccc[nH]1 | 73.6
- N-H: CS(=O)C1=CC=C[N]1 + hydrogen atom, [H] | 94.8
- C-H: [CH2]S(=O)c1ccc[nH]1 + hydrogen atom, [H] | 102.9
- C-H: CS(=O)c1c[c]c[nH]1 + hydrogen atom, [H] | 119.3
- C-H: CS(=O)c1[c]cc[nH]1 + hydrogen atom, [H] | 119.8
- C-H: CS(=O)c1cc[c][nH]1 + hydrogen atom, [H] | 119.9

CSc1cc(C)no1:

- C-S: methyl radical, [CH3] + Cc1cc([S])on1 | 65.8
- C-S: C[S] + Cc1c[c]on1 | 92.0
- C-H: [CH2]c1cc(SC)on1 + hydrogen atom, [H] | 93.7
- C-H: [CH2]Sc1cc(C)no1 + hydrogen atom, [H] | 95.5
- C-C: CSc1c[c]no1 + methyl radical, [CH3] | 109.6
- C-H: CSc1[c]c(C)no1 + hydrogen atom, [H] | 121.5

CSC1CN1C:

- C-S: methyl radical, [CH3] + CN1CC1[S] | 70.6
- C-N: CSC1C[N]1 + methyl radical, [CH3] | 77.9
- C-S: C[S] + CN1[CH]C1 | 78.5
- C-H: [CH2]SC1CN1C + hydrogen atom, [H] | 94.8
- C-H: [CH2]N1CC1SC + hydrogen atom, [H] | 96.2
- C-H: CS[C]1CN1C + hydrogen atom, [H] | 98.4
- C-H: CSC1[CH]N1C + hydrogen atom, [H] | 103.7